## Calculated bonds broken and formed (gas phase, 298.15 K, bond dissociation enthalpies in kJ/mol, from a machine-learned potential, ±2 kJ/mol)

CPCCO + BrBr -> CPCBr + OCBr: ΔH -30 kJ/mol
  broken: C-C in CPCCO 342, Br-Br in BrBr 192
  formed: C-Br in CPCBr 277, C-Br in OCBr 287

CC(S)CC[N+](=O)[O-] + BrBr -> CBr + O=[N+]([O-])CCC(S)Br: ΔH -8 kJ/mol
  broken: C-C in CC(S)CC[N+](=O)[O-] 355, Br-Br in BrBr 192
  formed: C-Br in CBr 294, C-Br in O=[N+]([O-])CCC(S)Br 261